Electron affinities of radicals (calculated, isolated molecules, 298.15 K, machine-learned potential, ±1.9 kJ/mol)

| radical | anion | electron affinity (kJ/mol) |
| --- | --- | --- |
| CN(C)COCC[NH] | CN(C)COCC[NH-] | 95 |
| C=C[CH]C(=O)COC | C=C[CH-]C(=O)COC | 185 |
| C=CCC(=O)[CH]OC | C=CCC(=O)[CH-]OC | 152 |
| COC([O])CN1CC1 | COC([O-])CN1CC1 | 239 |
| [CH2]C(=O)CC(=O)CF | [CH2-]C(=O)CC(=O)CF | 235 |
| CC(=O)[CH]C(=O)CF | CC(=O)[CH-]C(=O)CF | 294 |
| CC(=O)CC(=O)[CH]F | CC(=O)CC(=O)[CH-]F | 213 |